Conformers (calculated, gas phase, atoms numbered as in the SMILES, hydrogens last, machine-learned potential, ±0.1 kcal/mol)

**COC(=O)N(O)[C@@H]1C[C@H](CN(N)c2ncns2)CCC[C@H]1NO**

| conformer | shape | relative energy (kcal/mol) |
| --- | --- | --- |
| 1 | C1-O2-C3-O4 -1°; O2-C3-N5-O6 -18°; C3-N5-O6-H27 -66°; C3-N5-C7-C8 -152°; C8-C9-C10-N11 49°; hydrogen bond O6-H···O23 1.98 Å | 0.00 |
| 2 | C1-O2-C3-O4 -1°; O2-C3-N5-O6 173°; C3-N5-O6-H27 6°; C3-N5-C7-C8 -163°; C8-C9-C10-N11 178°; hydrogen bond O6-H···O4 1.92 Å | 0.03 |
| 3 | C1-O2-C3-O4 3°; O2-C3-N5-O6 24°; C3-N5-O6-H27 -98°; C3-N5-C7-C8 76°; C8-C9-C10-N11 172°; hydrogen bond O23-H···O6 2.10 Å | 2.99 |
| 4 | C1-O2-C3-O4 0°; O2-C3-N5-O6 -28°; C3-N5-O6-H27 94°; C3-N5-C7-C8 55°; C8-C9-C10-N11 64° | 3.94 |
| 5 | C1-O2-C3-O4 0°; O2-C3-N5-O6 -25°; C3-N5-O6-H27 104°; C3-N5-C7-C8 54°; C8-C9-C10-N11 53° | 5.25 |

**COC(=O)N(O)c1cnnn1[C@@H](OC(C)(C)C)c1cnon1**

| conformer | shape | relative energy (kcal/mol) |
| --- | --- | --- |
| 1 | C1-O2-C3-O4 -5°; O2-C3-N5-O6 170°; C3-N5-O6-H26 7°; C3-N5-C7-C8 77°; N10-N11-C12-O13 114°; hydrogen bond O6-H···O4 1.95 Å | 0.00 |
| 2 | C1-O2-C3-O4 -3°; O2-C3-N5-O6 -171°; C3-N5-O6-H26 -13°; C3-N5-C7-C8 137°; N10-N11-C12-O13 156°; hydrogen bond O6-H···O4 1.95 Å | 0.69 |
| 3 | C1-O2-C3-O4 -8°; O2-C3-N5-O6 167°; C3-N5-O6-H26 8°; C3-N5-C7-C8 116°; N10-N11-C12-O13 154°; hydrogen bond O6-H···O4 1.97 Å | 2.05 |
| 4 | C1-O2-C3-O4 2°; O2-C3-N5-O6 -170°; C3-N5-O6-H26 -9°; C3-N5-C7-C8 -74°; N10-N11-C12-O13 118°; hydrogen bond O6-H···O4 1.98 Å | 2.26 |
| 5 | C1-O2-C3-O4 -2°; O2-C3-N5-O6 172°; C3-N5-O6-H26 7°; C3-N5-C7-C8 27°; N10-N11-C12-O13 -56°; hydrogen bond O6-H···O4 1.95 Å | 2.58 |